Calculated geometry and vibrations of C1C[C@@H]2[C@H]3NCN[C@@H]3CN[C@@H]2C1, C9H17N3 (isolated molecules, Å, at the energy minimum)

29
C9H17N3
H -0.1269 0.6451 -0.9547
H -0.1276 -0.2499 -3.3611
H -0.5803 2.2173 2.4461
H 0.8334 2.6481 -0.0856
H 0.3647 -1.9530 -3.4348
C 0.9317 -0.1935 0.7079
N 1.0810 -0.9124 -1.7327
H -2.3192 0.2019 -0.1535
H -1.3631 -1.3918 2.1025
N -1.4557 -0.5010 1.6335
H 0.2057 0.0377 2.7165
C -1.9616 -0.7354 0.2776
C -0.8651 -1.3061 -0.6018
C 0.9976 2.2248 0.9050
H 1.7815 -0.2658 -2.0728
C -0.1807 0.2109 1.7101
H -1.1665 1.9222 0.8274
H 1.3929 -1.1464 0.9761
H 2.4899 0.8768 1.7258
H 1.4578 3.0060 1.5070
N -1.1685 -1.4975 -2.0231
C 0.0592 -1.1504 -2.7645
H -1.4241 -2.4555 -2.2051
H -0.4993 -2.2325 -0.1390
H -2.8178 -1.4055 0.3469
C 0.2889 -0.3314 -0.6521
H 2.6062 1.0280 -0.0187
C 1.9015 0.9796 0.8121
C -0.3354 1.7297 1.5048

Frequencies (harmonic, cm-1): 90, 113, 129, 165, 223, 265, 324, 377, 410, 441, 500, 548, 589, 636, 660, 682, 751, 803, 816, 841, 887, 905, 907, 924, 966, 974, 993, 1023, 1037, 1046, 1065, 1081, 1096, 1116, 1136, 1160, 1173, 1184, 1200, 1217, 1223, 1246, 1251, 1282, 1290, 1303, 1305, 1324, 1333, 1345, 1352, 1364, 1394, 1396, 1413, 1426, 1452, 1458, 1494, 1497, 1499, 1506, 1524, 1548, 2923, 2973, 2978, 3040, 3044, 3046, 3057, 3062, 3070, 3076, 3084, 3099, 3100, 3120, 3524, 3533, 3572
Zero-point energy: 167.2 kcal/mol
Entropy at 298.15 K (vibrations below 60 cm^-1 counted as 60): 407.0 J/(mol K)
Rotational constants (GHz): 1.539, 0.856, 0.639